Relaxed molecules, calculated positions (Å). Atoms in the order of the SMILES, hydrogens last

O1: at (1.922, 0.429, -2.555)
C2: at (0.869, -0.124, -1.819)
O3: at (1.282, -0.545, -0.536)
C4: at (1.601, 0.511, 0.315)
O5: at (0.473, 1.276, 0.697)
C6: at (-0.497, 0.571, 1.366)
O7: at (-1.443, 0.092, 0.386)
C8: at (-2.382, -0.731, 0.861)
F9: at (-3.207, -1.041, -0.121)
F10: at (-1.871, -1.866, 1.354)
F11: at (-3.095, -0.178, 1.853)
H12: at (2.550, -0.271, -2.748)
H13: at (0.109, 0.648, -1.742)
H14: at (0.463, -1.017, -2.289)
H15: at (2.056, 0.055, 1.194)
H16: at (2.274, 1.222, -0.156)
H17: at (-0.087, -0.285, 1.905)
H18: at (-1.017, 1.254, 2.033)

SMILES: OCOCOCOC(F)(F)F


C1: at (0.065, -1.801, -0.070)
C2: at (-0.504, -0.434, 0.304)
C3: at (-1.337, 0.114, -0.854)
C4: at (-1.404, -0.588, 1.530)
C5: at (0.625, 0.529, 0.716)
C6: at (1.682, 0.799, -0.329)
Br7: at (3.229, 1.666, 0.443)
N8: at (1.189, 1.718, -1.419)
O9: at (1.439, 1.376, -2.565)
O10: at (0.582, 2.718, -1.088)
H11: at (-0.746, -2.514, -0.221)
H12: at (0.710, -2.189, 0.720)
H13: at (0.638, -1.765, -0.996)
H14: at (-2.196, -0.534, -1.028)
H15: at (-1.706, 1.115, -0.634)
H16: at (-0.770, 0.155, -1.784)
H17: at (-0.843, -0.978, 2.382)
H18: at (-2.221, -1.277, 1.318)
H19: at (-1.836, 0.372, 1.818)
H20: at (0.212, 1.489, 1.029)
H21: at (1.143, 0.101, 1.576)
H22: at (2.050, -0.079, -0.845)

SMILES: CC(C)(C)C[C@H](Br)[N+](=O)[O-]


C1: at (3.899, 0.091, -2.154)
C2: at (2.836, 0.687, -1.599)
C3: at (1.962, 0.005, -0.664)
C4: at (0.834, 0.503, -0.123)
S5: at (0.192, 2.090, -0.527)
C6: at (0.015, 2.775, 1.137)
C7: at (0.048, -0.347, 0.838)
O8: at (0.514, -0.590, 1.931)
C9: at (-1.319, -0.901, 0.417)
C10: at (-1.413, -1.081, -1.097)
C11: at (-1.518, -2.246, 1.113)
C12: at (-2.404, 0.074, 0.895)
H13: at (4.546, 0.619, -2.838)
H14: at (4.141, -0.940, -1.933)
H15: at (2.604, 1.718, -1.835)
H16: at (2.242, -1.007, -0.386)
H17: at (-0.681, 2.190, 1.734)
H18: at (-0.379, 3.781, 1.012)
H19: at (0.982, 2.818, 1.631)
H20: at (-1.317, -0.132, -1.622)
H21: at (-2.384, -1.510, -1.347)
H22: at (-0.641, -1.756, -1.464)
H23: at (-1.461, -2.139, 2.194)
H24: at (-0.757, -2.963, 0.805)
H25: at (-2.495, -2.648, 0.848)
H26: at (-2.331, 0.234, 1.971)
H27: at (-3.385, -0.354, 0.681)
H28: at (-2.332, 1.032, 0.383)

SMILES: C=C/C=C(\SC)C(=O)C(C)(C)C


C1: at (4.326, -0.472, 0.583)
C2: at (3.110, 0.266, 0.080)
O3: at (3.139, 1.460, -0.175)
N4: at (1.991, -0.483, -0.088)
C5: at (0.738, 0.096, -0.536)
C6: at (0.017, 0.822, 0.597)
C7: at (-1.288, 1.424, 0.091)
C8: at (-2.212, 0.340, -0.482)
C9: at (-2.737, -0.592, 0.604)
N10: at (-3.405, 0.025, 1.619)
O11: at (-2.580, -1.799, 0.590)
C12: at (-1.493, -0.439, -1.582)
C13: at (-0.143, -0.991, -1.131)
H14: at (4.123, -1.508, 0.843)
H15: at (4.712, 0.051, 1.454)
H16: at (5.091, -0.442, -0.189)
H17: at (2.000, -1.446, 0.194)
H18: at (0.991, 0.833, -1.302)
H19: at (-0.186, 0.108, 1.401)
H20: at (0.670, 1.599, 0.995)
H21: at (-1.779, 1.982, 0.889)
H22: at (-1.069, 2.141, -0.703)
H23: at (-3.091, 0.827, -0.916)
H24: at (-3.660, 0.992, 1.566)
H25: at (-3.857, -0.559, 2.300)
H26: at (-2.123, -1.256, -1.927)
H27: at (-1.340, 0.240, -2.425)
H28: at (-0.314, -1.767, -0.381)
H29: at (0.369, -1.453, -1.977)

SMILES: CC(=O)N[C@@H]1CC[C@H](C(N)=O)CC1


C1: at (-1.021, -2.873, -1.825)
C2: at (-0.746, -1.572, -1.964)
C3: at (-0.341, -0.647, -0.898)
C4: at (-0.216, 0.712, -1.193)
C5: at (0.156, 1.628, -0.217)
C6: at (0.418, 1.204, 1.082)
C7: at (0.834, 2.182, 2.129)
Cl8: at (2.615, 2.445, 2.106)
C9: at (0.302, -0.153, 1.383)
C10: at (-0.072, -1.066, 0.410)
H11: at (-0.971, -3.377, -0.871)
H12: at (-1.310, -3.466, -2.679)
H13: at (-0.826, -1.129, -2.949)
H14: at (-0.416, 1.054, -2.200)
H15: at (0.250, 2.676, -0.468)
H16: at (0.387, 3.157, 1.970)
H17: at (0.596, 1.829, 3.128)
H18: at (0.512, -0.496, 2.388)
H19: at (-0.151, -2.112, 0.670)

SMILES: C=Cc1ccc(CCl)cc1


C1: at (-2.699, 2.382, 1.209)
C2: at (-2.518, 1.385, 0.556)
C3: at (-2.255, 0.190, -0.243)
C4: at (-1.038, 0.335, -1.153)
C5: at (-1.143, 1.440, -2.193)
O6: at (0.214, 1.744, -2.558)
C7: at (1.065, 1.338, -1.582)
O8: at (2.248, 1.476, -1.667)
C9: at (0.260, 0.727, -0.444)
C10: at (0.939, -0.372, 0.315)
C11: at (0.728, -0.495, 1.686)
C12: at (1.301, -1.536, 2.410)
C13: at (2.093, -2.459, 1.745)
Cl14: at (2.818, -3.757, 2.631)
C15: at (2.322, -2.356, 0.378)
C16: at (1.742, -1.312, -0.330)
H17: at (-2.876, 3.256, 1.787)
H18: at (-2.096, -0.658, 0.427)
H19: at (-3.136, -0.046, -0.843)
H20: at (-0.876, -0.619, -1.660)
H21: at (-1.667, 1.144, -3.099)
H22: at (-1.604, 2.336, -1.777)
H23: at (0.035, 1.555, 0.239)
H24: at (0.113, 0.233, 2.199)
H25: at (1.140, -1.627, 3.473)
H26: at (2.951, -3.081, -0.116)
H27: at (1.940, -1.221, -1.389)

SMILES: C#CC[C@H]1COC(=O)[C@@H]1c1ccc(Cl)cc1


F1: at (-3.799, -2.135, -0.884)
C2: at (-2.627, -1.758, -1.463)
F3: at (-2.950, -1.010, -2.554)
C4: at (-1.802, -0.956, -0.503)
C5: at (-1.397, -1.736, 0.747)
C6: at (-0.262, -0.885, 1.301)
C7: at (0.562, -0.500, 0.055)
C8: at (1.312, 0.789, 0.230)
C9: at (0.649, 2.012, 0.324)
C10: at (1.383, 3.174, 0.517)
N11: at (2.715, 3.205, 0.628)
C12: at (3.346, 2.033, 0.538)
C13: at (2.699, 0.817, 0.341)
C14: at (-0.467, -0.495, -1.110)
H15: at (-2.124, -2.661, -1.817)
H16: at (-2.404, -0.092, -0.210)
H17: at (-2.221, -1.878, 1.443)
H18: at (-1.022, -2.723, 0.461)
H19: at (0.341, -1.388, 2.055)
H20: at (-0.674, 0.019, 1.756)
H21: at (1.293, -1.290, -0.127)
H22: at (-0.429, 2.070, 0.246)
H23: at (0.880, 4.130, 0.589)
H24: at (4.424, 2.066, 0.626)
H25: at (3.274, -0.096, 0.275)
H26: at (-0.552, 0.481, -1.580)
H27: at (-0.148, -1.192, -1.888)

SMILES: FC(F)[C@H]1CC[C@H](c2ccncc2)C1


C1: at (-0.538, -0.322, 1.340)
S2: at (-1.202, -0.064, -0.315)
O3: at (-2.020, -1.248, -0.652)
C4: at (0.361, -0.327, -1.167)
N5: at (1.330, 0.493, -1.255)
O6: at (1.086, 1.640, -0.492)
H7: at (-0.098, -1.315, 1.388)
H8: at (0.196, 0.454, 1.546)
H9: at (-1.383, -0.248, 2.019)
H10: at (0.424, -1.257, -1.718)
H11: at (1.845, 2.193, -0.694)

SMILES: C[S@](=O)/C=N\O